**Calculated tautomers (gas phase, 298.15 K, machine-learned potential, ±3 kJ/mol)**

tautomer A	tautomer B	ΔH (A to B) (kJ/mol)	ΔG (A to B) (kJ/mol)	B at equilibrium (%)
C#Cc1cc(C(=C)O)cc(C(=O)OC)n1	C#Cc1cc(C(C)=O)cc(C(=O)OC)n1	-44	-46	>99
C#Cc1cc(C=O)cc(OC(=C)O)n1	C#Cc1cc(C=O)cc(OC(C)=O)n1	-88	-92	>99